Reaction thermochemistry, calculated (isolated molecules, 298.15 K, machine-learned potential, ±0.04 eV)

reaction	type	heat of reaction (eV)
O=C(O)c1ccc2c(C(=O)O)c[nH]c2c1 + chlorine (ClCl) ⇌ O=C(O)c1ccc2c(C(=O)O)c[nH]c2c1Cl + hydrogen chloride (Cl)	chlorination of the aromatic ring	-1.085
O=C(O)c1ccc2c(C(=O)O)c[nH]c2c1 + methylamine (CN) ⇌ CNC(=O)c1c[nH]c2cc(C(=O)O)ccc12 + water (O)	condensation of the acid with methylamine	-0.203
O=C(O)c1ccc2c(C(F)(F)F)c[nH]c2c1 + nitric acid (O[N+](=O)[O-]) ⇌ O=C(O)c1ccc2c(C(F)(F)F)c([N+](=O)[O-])[nH]c2c1 + water (O)	nitration of the aromatic ring with nitric acid	-0.954
O=C(O)c1ccc2c(C(F)(F)F)c[nH]c2c1 + methane (C) ⇌ Cc1ccc2c(C(F)(F)F)c[nH]c2c1 + formic acid (O=CO)	exchange of groups with methane	0.462
O=C(O)c1ccc2c(C3CC3)c[nH]c2c1 + methanol (CO) ⇌ COC(=O)c1ccc2c(C3CC3)c[nH]c2c1 + water (O)	esterification with methanol	-0.205
O=C(O)c1ccc2c(C3CC3)c[nH]c2c1 ⇌ c1ccc2c(C3CC3)c[nH]c2c1 + carbon dioxide (O=C=O)	loss of carbon dioxide	-0.110
O=C(O)c1ccc2c(CO)c[nH]c2c1 + methane (C) ⇌ methanol (CO) + Cc1c[nH]c2cc(C(=O)O)ccc12	exchange of groups with methane	0.215
O=C(O)c1ccc2c(CO)c[nH]c2c1 + chlorine (ClCl) ⇌ O=C(O)c1ccc2c(C(O)Cl)c[nH]c2c1 + hydrogen chloride (Cl)	chlorination of a saturated carbon	-1.439
O=C(O)c1ccc2c(Cl)c[nH]c2c1 ⇌ Clc1c[nH]c2ccccc12 + carbon dioxide (O=C=O)	loss of carbon dioxide	-0.134
O=C(O)c1ccc2c(Cl)c[nH]c2c1 + methylamine (CN) ⇌ CNC(=O)c1ccc2c(Cl)c[nH]c2c1 + water (O)	condensation of the acid with methylamine	-0.244
O=C(O)c1ccc2c(F)c[nH]c2c1 + nitric acid (O[N+](=O)[O-]) ⇌ O=C(O)c1ccc2c(F)c([N+](=O)[O-])[nH]c2c1 + water (O)	nitration of the aromatic ring with nitric acid	-1.105
O=C(O)c1ccc2c(F)c[nH]c2c1 + nitric acid (O[N+](=O)[O-]) ⇌ O=C(O)c1cc([N+](=O)[O-])c2c(F)c[nH]c2c1 + water (O)	nitration of the aromatic ring with nitric acid	-1.109
O=C(O)c1ccc2c(O)c[nH]c2c1 + methane (C) ⇌ Cc1ccc2c(O)c[nH]c2c1 + formic acid (O=CO)	exchange of groups with methane	0.495
O=C(O)c1ccc2c(O)c[nH]c2c1 + nitric acid (O[N+](=O)[O-]) ⇌ O=C(O)c1cc2[nH]cc(O)c2cc1[N+](=O)[O-] + water (O)	nitration of the aromatic ring with nitric acid	-1.021
O=C(O)c1ccc2c(S)c[nH]c2c1 ⇌ Sc1c[nH]c2ccccc12 + carbon dioxide (O=C=O)	loss of carbon dioxide	-0.128
O=C(O)c1ccc2c(S)c[nH]c2c1 + chlorine (ClCl) ⇌ O=C(O)c1ccc2c(S)c[nH]c2c1Cl + hydrogen chloride (Cl)	chlorination of the aromatic ring	-1.089
O=Cc1c[nH]c2cc(Br)ccc12 + hydroxylamine (NO) ⇌ ON=Cc1c[nH]c2cc(Br)ccc12 + water (O)	oxime formation	-0.507
O=Cc1c[nH]c2cc(Br)ccc12 + methanol (CO) ⇌ COC(O)c1c[nH]c2cc(Br)ccc12	addition of methanol to the carbonyl group	-0.310
O=Cc1c[nH]c2cc(C(=O)O)ccc12 + methylamine (CN) ⇌ CN=Cc1c[nH]c2cc(C(=O)O)ccc12 + water (O)	imine formation with methylamine	-0.145
O=Cc1c[nH]c2cc(C(=O)O)ccc12 + nitric acid (O[N+](=O)[O-]) ⇌ O=Cc1c[nH]c2cc(C(=O)O)c([N+](=O)[O-])cc12 + water (O)	nitration of the aromatic ring with nitric acid	-0.972
O=Cc1c[nH]c2cc(C(F)(F)F)ccc12 + water (O) ⇌ OC(O)c1c[nH]c2cc(C(F)(F)F)ccc12	hydration of the carbonyl group	-0.114
O=Cc1c[nH]c2cc(C(F)(F)F)ccc12 + chlorine (ClCl) ⇌ O=Cc1c[nH]c2cc(C(F)(F)F)cc(Cl)c12 + hydrogen chloride (Cl)	chlorination of the aromatic ring	-1.146
O=Cc1c[nH]c2cc(CO)ccc12 + nitric acid (O[N+](=O)[O-]) ⇌ O=Cc1c[nH]c2cc(CO)cc([N+](=O)[O-])c12 + water (O)	nitration of the aromatic ring with nitric acid	-1.118
O=Cc1c[nH]c2cc(CO)ccc12 ⇌ O=Cc1ccc2c(C=O)c[nH]c2c1 + hydrogen ([H][H])	loss of hydrogen from the alcohol	0.554